Bond lengths and angles (computed, isolated molecules, atoms numbered as in the SMILES, hydrogens last)

NC[C@H]1C[C@H](C(N)=O)CCC1=O

bond: length (Å)
- N1-C2: 1.463
- C2-C3: 1.522
- C3-C4: 1.536
- C4-C5: 1.525
- C5-C6: 1.524
- C6-N7: 1.364
- C6=O8: 1.217
- C5-C9: 1.533
- C9-C10: 1.529
- C10-C11: 1.511
- C11=O12: 1.214
- C11-C3: 1.514

angle: value (degrees)
- N1-C2-C3: 111.0
- C2-C3-C4: 111.9
- C2-C3-C11: 111.7
- C4-C3-C11: 111.4
- C3-C4-C5: 114.1
- C4-C5-C6: 111.8
- C4-C5-C9: 110.3
- C6-C5-C9: 111.5
- C5-C6-N7: 115.0
- C5-C6-O8: 123.5
- N7-C6-O8: 121.5
- C5-C9-C10: 110.9
- C9-C10-C11: 110.1
- C10-C11-O12: 121.6

NC[C@H]1C[C@@H](C(N)=O)CCC1=O

bond: length (Å)
- N1-C2: 1.460
- C2-C3: 1.518
- C3-C4: 1.533
- C4-C5: 1.529
- C5-C6: 1.517
- C6-N7: 1.359
- C6=O8: 1.216
- C5-C9: 1.528
- C9-C10: 1.530
- C10-C11: 1.510
- C11=O12: 1.213
- C11-C3: 1.517

angle: value (degrees)
- N1-C2-C3: 110.6
- C2-C3-C4: 112.1
- C2-C3-C11: 112.2
- C4-C3-C11: 109.0
- C3-C4-C5: 112.1
- C4-C5-C6: 109.3
- C4-C5-C9: 110.2
- C6-C5-C9: 109.6
- C5-C6-N7: 115.8
- C5-C6-O8: 121.9
- N7-C6-O8: 122.3
- C5-C9-C10: 111.0
- C9-C10-C11: 110.5
- C10-C11-O12: 122.2

NC[C@H]1C[C@H](C=O)CCC1=O

bond: length (Å)
- N1-C2: 1.459
- C2-C3: 1.518
- C3-C4: 1.537
- C4-C5: 1.523
- C5-C6: 1.510
- C6=O7: 1.206
- C5-C8: 1.531
- C8-C9: 1.532
- C9-C10: 1.511
- C10=O11: 1.214
- C10-C3: 1.514

angle: value (degrees)
- N1-C2-C3: 110.7
- C2-C3-C4: 111.5
- C2-C3-C10: 112.3
- C4-C3-C10: 108.9
- C3-C4-C5: 113.1
- C4-C5-C6: 112.7
- C4-C5-C8: 112.1
- C6-C5-C8: 109.9
- C5-C6-O7: 125.1
- C5-C8-C9: 111.2
- C8-C9-C10: 109.6
- C9-C10-O11: 122.0
- C9-C10-C3: 114.8
- O11-C10-C3: 123.1

NC[C@H]1C[C@H](Cc2ccccc2)CCC1=O

bond: length (Å)
- N1-C2: 1.461
- C2-C3: 1.523
- C3-C4: 1.535
- C4-C5: 1.528
- C5-C6: 1.537
- C6-C7: 1.504
- C7:C8: 1.396
- C8:C9: 1.389
- C9:C10: 1.392
- C10:C11: 1.389
- C11:C12: 1.392
- C5-C13: 1.529
- C13-C14: 1.532
- C14-C15: 1.511
- C15=O16: 1.215
- C15-C3: 1.518
- C12:C7: 1.394

angle: value (degrees)
- N1-C2-C3: 111.0
- C2-C3-C4: 112.5
- C2-C3-C15: 112.0
- C4-C3-C15: 110.3
- C3-C4-C5: 113.3
- C4-C5-C6: 113.2
- C4-C5-C13: 109.6
- C6-C5-C13: 111.6
- C5-C6-C7: 112.7
- C6-C7-C8: 120.4
- C6-C7-C12: 121.2
- C8-C7-C12: 118.4
- C7-C8-C9: 120.9
- C8-C9-C10: 120.1

NC[C@H]1C[C@@H](Cc2ccccc2)CCC1=O

bond: length (Å)
- N1-C2: 1.460
- C2-C3: 1.518
- C3-C4: 1.534
- C4-C5: 1.525
- C5-C6: 1.532
- C6-C7: 1.504
- C7:C8: 1.394
- C8:C9: 1.392
- C9:C10: 1.389
- C10:C11: 1.392
- C11:C12: 1.389
- C5-C13: 1.525
- C13-C14: 1.531
- C14-C15: 1.509
- C15=O16: 1.214
- C15-C3: 1.516
- C12:C7: 1.396

angle: value (degrees)
- N1-C2-C3: 110.8
- C2-C3-C4: 112.3
- C2-C3-C15: 112.3
- C4-C3-C15: 108.7
- C3-C4-C5: 112.7
- C4-C5-C6: 110.6
- C4-C5-C13: 110.1
- C6-C5-C13: 111.9
- C5-C6-C7: 113.1
- C6-C7-C8: 121.4
- C6-C7-C12: 120.1
- C8-C7-C12: 118.4
- C7-C8-C9: 120.9
- C8-C9-C10: 120.1

NC[C@H]1C[C@@H](Cl)CCC1=O

bond: length (Å)
- N1-C2: 1.459
- C2-C3: 1.518
- C3-C4: 1.535
- C4-C5: 1.517
- C5-Cl6: 1.793
- C5-C7: 1.517
- C7-C8: 1.533
- C8-C9: 1.511
- C9=O10: 1.213
- C9-C3: 1.518

angle: value (degrees)
- N1-C2-C3: 110.5
- C2-C3-C4: 111.9
- C2-C3-C9: 112.3
- C4-C3-C9: 108.8
- C3-C4-C5: 111.1
- C4-C5-Cl6: 109.6
- C4-C5-C7: 111.6
- Cl6-C5-C7: 109.7
- C5-C7-C8: 110.1
- C7-C8-C9: 110.5
- C8-C9-O10: 122.3
- C8-C9-C3: 115.0
- O10-C9-C3: 122.7